# Isomers, calculated (isolated molecules, 298.15 K)

## C8H9F3O2S (±0.2 kcal/mol)

| isomer | enthalpy above the lowest of these (kcal/mol) |
| --- | --- |
| C=C[C@@H](S/C=C\CC(=O)O)C(F)(F)F | 0.0 |
| C=C[C@@H](S/C=C/CC(=O)O)C(F)(F)F | 0.9 |

## C6H8O4 (±0.2 kcal/mol)

| isomer | enthalpy above the lowest of these (kcal/mol) |
| --- | --- |
| CC(=O)OC/C=C/C(=O)O | 0.0 |
| CC(=O)OC/C=C\C(=O)O | 1.2 |

## C9H8BN5O5 (±0.3 kcal/mol)

| isomer | enthalpy above the lowest of these (kcal/mol) |
| --- | --- |
| C[C@@H](OB(OC#N)c1cn(C=O)cn1)[C@@H](C#N)[N+](=O)[O-] | 0.0 |
| C[C@@H](OB(OC#N)c1cn(C=O)cn1)[C@H](C#N)[N+](=O)[O-] | 2.6 |

## C7H10O3 (±0.2 kcal/mol)

| isomer | enthalpy above the lowest of these (kcal/mol) |
| --- | --- |
| COCCC(=O)/C=C/C=O | 0.0 |
| COCCC(=O)/C=C\C=O | 2.8 |

## C10H11N (±0.5 kcal/mol)

| isomer | enthalpy above the lowest of these (kcal/mol) |
| --- | --- |
| CCc1cccc(CC#N)c1 | 0.0 |
| C=C/C=N/c1ccc(C)cc1 | 18.2 |
| C=Cc1cccnc1C(=C)C | 23.2 |
| C(=C\C1CC1)/c1ccncc1 | 32.9 |
| C#Cc1ccc(NC)c(C)c1 | 35.9 |
| CC#C[C@@H]1C=CCC[C@H]1C#N | 47.5 |

## C7H7ClS (±0.4 kcal/mol)

| isomer | enthalpy above the lowest of these (kcal/mol) |
| --- | --- |
| S[C@@H](Cl)c1ccccc1 | 0.0 |
| C/C(Cl)=C/c1cccs1 | 10.6 |

## C11H20OS (±0.6 kcal/mol)

| isomer | enthalpy above the lowest of these (kcal/mol) |
| --- | --- |
| CC[C@@H]1CSCO[C@H]2CCCC[C@@H]12 | 0.0 |
| C1CC[C@@H]2COCCCS[C@@H]2CC1 | 8.0 |

## C6H8N2Si (±0.4 kcal/mol)

| isomer | enthalpy above the lowest of these (kcal/mol) |
| --- | --- |
| C=Cc1nccc([SiH3])n1 | 0.0 |
| C=Cc1ccnc([SiH3])n1 | 1.1 |
| CC#Cc1cc([SiH3])n[nH]1 | 28.8 |
| CC#Cc1cc([SiH3])[nH]n1 | 28.9 |